## Proton affinities, calculated (isolated molecules, 298.15 K, machine-learned potential, ±0.5 kcal/mol)

### FCc1cnc[nH]1

| ion formed | atom | proton affinity (kcal/mol) |
| --- | --- | --- |
| FCc1c[nH+]c[nH]1 | N | 224.1 |

### CP(C)(=O)CC1CO1

| ion formed | atom | proton affinity (kcal/mol) |
| --- | --- | --- |
| CP(C)(=[OH+])CC1CO1 | O | 225.1 |

### CSCC(C)CC(=O)O

| ion formed | atom | proton affinity (kcal/mol) |
| --- | --- | --- |
| CSCC(C)CC(O)=[OH+] | O | 208.9 |
| C[SH+]CC(C)CC(=O)O | S | 208.8 |

### C#CCCOC(C)=O

| ion formed | atom | proton affinity (kcal/mol) |
| --- | --- | --- |
| C#CCCOC(C)=[OH+] | O | 200.6 |
| C#CCC[OH+]C(C)=O | O | 181.9 |

### CSCSCN

| ion formed | atom | proton affinity (kcal/mol) |
| --- | --- | --- |
| CSCSC[NH3+] | N | 221.7 |
| C[SH+]CSCN | S | 202.4 |

### COOCC(F)F

| ion formed | atom | proton affinity (kcal/mol) |
| --- | --- | --- |
| C[OH+]OCC(F)F | O | 179.6 |
| CO[OH+]CC(F)F | O | 174.3 |

### CS(=O)(=O)C1CCC1N

| ion formed | atom | proton affinity (kcal/mol) |
| --- | --- | --- |
| CS(=O)(=O)C1CCC1[NH3+] | N | 222.0 |

### CCCSC[N+](=O)[O-]

| ion formed | atom | proton affinity (kcal/mol) |
| --- | --- | --- |
| CCC[SH+]C[N+](=O)[O-] | S | 187.9 |

### OCN1CCN(O)CC1

| ion formed | atom | proton affinity (kcal/mol) |
| --- | --- | --- |
| OC[NH+]1CCN(O)CC1 | N | 224.1 |
| OCN1CC[NH+](O)CC1 | N | 220.6 |

### O=Cc1ccc(S)[nH]1

| ion formed | atom | proton affinity (kcal/mol) |
| --- | --- | --- |
| [OH+]=Cc1ccc(S)[nH]1 | O | 213.2 |
| O=Cc1ccc([SH2+])[nH]1 | S | 178.9 |